Computed geometry (gas phase, Å, at the energy minimum):

**C[Si](C)(C)C[C@@]12CCCC[C@H]1SCCC2, C13H26SSi**

Rotational constants (GHz): 0.609, 0.399, 0.307

41
C13H26SSi
H -1.499 0.717 0.071
C 1.468 -1.089 -0.090
H 2.170 0.766 -2.404
C 1.332 -1.936 -1.352
H -0.475 0.943 3.590
H -1.090 -1.422 3.611
H -2.556 -0.470 3.454
C 1.130 2.911 -0.133
H 2.001 -1.678 0.665
C 1.285 1.320 -2.716
H -1.045 -0.299 -1.252
C -1.971 -1.517 1.659
H -1.371 1.218 2.114
H 1.077 -0.573 2.452
C 0.565 -3.224 -1.092
H 0.470 -3.819 -1.999
H -0.072 -2.483 1.554
H 1.065 0.983 1.645
H 0.535 3.204 0.734
H 2.094 -0.216 -0.293
H -2.628 -0.920 1.022
C -1.264 2.768 -1.993
C -0.697 -1.865 0.898
C 0.141 -0.619 0.522
S -1.121 -2.909 -0.522
H 1.623 2.225 -3.224
H 0.831 -1.373 -2.140
H -1.870 2.148 -2.656
H -2.510 -2.436 1.895
C -1.637 -0.755 2.938
H 2.329 -2.188 -1.722
H -0.909 3.624 -2.571
H 1.079 -3.831 -0.344
C -0.780 0.474 2.653
H -1.916 3.146 -1.204
H 1.412 3.821 -0.665
C 0.459 0.099 1.846
Si 0.168 1.792 -1.288
H 0.751 0.713 -3.449
C -0.624 0.306 -0.441
H 2.047 2.446 0.230

**CO[C@@H]1CCOC[C@@H]2C[C@@H](NC(=O)c3ccccc3)CCC[C@@H]21, C19H27NO3**

Rotational constants (GHz): 0.686, 0.108, 0.100

50
C19H27NO3
N 1.087 -0.173 -2.018
C 5.411 -0.326 -4.107
H -1.704 1.792 0.268
H -2.900 1.722 -1.002
H 1.739 -1.515 -4.194
C 3.258 -0.516 -3.036
C 4.593 -0.115 -3.005
H 1.288 0.082 1.673
H 3.190 -1.877 -6.143
C 0.176 0.141 -0.925
H -2.651 -0.167 4.811
H -0.343 0.012 5.289
C -3.330 2.188 3.384
H -0.091 1.158 1.975
H 5.544 -1.119 -6.099
C -2.136 -0.672 1.414
C -0.602 -0.883 1.339
H -1.514 0.051 -2.235
H -2.965 2.110 4.411
C -2.646 0.042 2.670
H -3.717 -0.198 2.739
O -2.542 1.448 2.480
C -1.077 0.759 -1.521
H 0.680 0.884 -0.304
H -0.783 1.646 -2.088
C -0.642 0.252 4.270
O 2.931 -0.097 -0.716
C 0.277 0.133 2.080
O 0.417 -0.191 3.455
H -3.282 3.228 3.073
H 4.966 0.358 -2.108
H -2.557 -1.678 1.506
C 2.759 -1.154 -4.171
H -1.869 -1.489 3.970
H -0.402 -1.816 1.873
C -1.985 -0.403 3.978
C -2.805 -0.069 0.167
H -4.372 1.852 3.357
H -2.912 -0.851 -0.589
C -0.068 -1.115 -0.083
C -2.132 1.138 -0.491
H -0.722 -1.796 -0.636
C 3.581 -1.373 -5.271
H 0.739 -0.138 -2.959
H 0.899 -1.611 0.017
C 2.426 -0.247 -1.820
H 6.443 -0.004 -4.081
H -3.822 0.208 0.455
C 4.906 -0.952 -5.242
H -0.740 1.340 4.191

**CO[C@@H]1CCOC[C@@H]2C[C@H](NC(=O)c3ccccc3)CCC[C@@H]21, C19H27NO3**

Rotational constants (GHz): 0.618, 0.103, 0.101

50
C19H27NO3
C -2.600 -0.948 -0.757
H -1.550 -3.351 -1.587
C -0.667 0.452 -0.085
C -0.971 -2.752 -2.304
H -0.998 -1.567 0.457
C 0.671 1.412 2.566
H 0.574 -2.141 -1.007
H -1.245 0.745 0.792
H -0.930 1.146 -0.888
C 1.662 0.989 -0.948
H -2.181 -3.138 -4.005
O -2.911 -0.487 -2.061
O 0.189 0.349 2.933
H -3.836 -2.265 -2.506
C -1.103 -0.965 -0.452
C 0.817 0.611 0.259
H 1.525 2.904 6.848
C -3.144 -1.549 -2.965
H 1.173 -5.207 -2.690
C 0.462 -0.677 -2.525
H 1.036 1.147 5.153
C 0.948 2.524 3.529
C 1.119 2.187 4.871
H 2.376 -0.927 -1.597
C 0.576 -4.539 -2.075
C 1.466 4.506 5.420
H 0.845 4.146 2.113
H -0.213 0.125 -2.830
H 1.542 2.454 1.045
H 1.226 1.886 -1.400
H -3.645 -1.111 -3.827
O -0.035 -3.615 -2.945
C 1.021 3.862 3.142
C 1.277 4.850 4.086
C -0.232 -1.633 -1.545
N 0.987 1.648 1.269
H -0.175 -5.125 -1.535
H -1.314 -1.617 -4.086
H -3.094 -0.275 -0.054
H 2.346 0.301 -2.841
H 1.318 5.886 3.783
H 1.180 -0.325 0.696
H 0.701 -1.250 -3.422
C -1.885 -2.264 -3.421
C 1.778 -0.104 -2.001
H 1.667 5.274 6.153
H 1.231 -4.057 -1.345
C 1.385 3.173 5.811
H -3.034 -1.942 -0.613
H 2.667 1.254 -0.609

**CO[C@@H]1CCOC[C@@H]2C[C@H](NC(=O)c3ccccc3)CCC[C@H]21, C19H27NO3**

Rotational constants (GHz): 0.618, 0.104, 0.096

50
C19H27NO3
C 5.157 1.897 -0.563
H 3.627 -1.045 0.651
C 2.553 -0.901 0.571
C -6.296 -1.539 -2.058
C -5.116 -0.854 -1.803
H 5.502 2.802 -0.059
H 2.806 -1.812 -1.358
C -4.209 -2.814 -0.735
C -0.393 -0.731 -0.560
O 4.374 1.082 0.278
H -0.049 -1.105 1.545
C -4.061 -1.491 -1.152
H 0.615 1.544 0.237
C 2.119 -1.111 -0.882
H 2.090 -1.671 1.193
C -2.817 -0.694 -0.911
H 1.100 3.598 1.067
C 0.311 1.639 2.347
H 2.616 1.813 -0.473
H -0.631 2.159 2.135
H 0.519 -1.929 -2.069
C 2.233 0.472 1.167
H -3.418 -3.310 -0.189
H -4.989 0.178 -2.098
H -0.403 0.158 -1.197
C 3.064 1.583 0.506
C 1.821 3.408 1.870
H -5.510 -4.516 -0.643
H -1.677 -2.387 -0.951
H 0.133 0.934 3.160
H -1.249 0.124 1.176
H 3.785 2.664 2.190
H 2.525 0.434 2.221
C -5.396 -3.496 -0.980
C 3.135 2.864 1.335
C -0.266 -0.257 0.890
C 0.709 -1.671 -1.024
C -6.438 -2.861 -1.647
H 2.012 4.359 2.367
O -2.838 0.528 -0.862
H 0.644 -2.600 -0.445
H -7.360 -3.392 -1.839
C 0.743 0.874 1.094
H 4.599 2.184 -1.460
H 2.204 -0.178 -1.445
O 1.266 2.550 2.849
H 3.608 3.651 0.742
H 6.023 1.310 -0.858
N -1.671 -1.401 -0.757
H -7.106 -1.042 -2.572